# Bond strengths, computed (gas phase, 298.15 K, ±0.5 kcal/mol)

## BrC1C=CCC1

bond: radicals formed | bond dissociation enthalpy (kcal/mol)
C-Br: [Br] + [CH]1C=CCC1 | 57.3
C-H: BrC1C=C[CH]C1 + [H] | 84.6
C-H: Br[C]1C=CCC1 + [H] | 86.1
C-H: BrC1[CH]CC=C1 + [H] | 94.9
C-H: BrC1C=[C]CC1 + [H] | 114.3
C-H: BrC1[C]=CCC1 + [H] | 115.7

## BrC1CCC=C1Oc1ccccc1

C-Br: [Br] + [CH]1CCC=C1Oc1ccccc1 | 58.7
C-O: [O]C1=CCCC1Br + [c]1ccccc1 | 76.3
C-H: BrC1C[CH]C=C1Oc1ccccc1 + [H] | 84.3
C-O: BrC1[C]=CCC1 + [O]c1ccccc1 | 84.8
C-H: Br[C]1CCC=C1Oc1ccccc1 + [H] | 88.0
C-H: BrC1[CH]CC=C1Oc1ccccc1 + [H] | 95.3
C-H: BrC1CCC=C1Oc1c[c]ccc1 + [H] | 112.8
C-H: BrC1CCC=C1Oc1cc[c]cc1 + [H] | 113.4
C-H: BrC1CCC=C1Oc1[c]cccc1 + [H] | 114.8
C-H: BrC1CC[C]=C1Oc1ccccc1 + [H] | 115.9

## C#CC1=CCCC1N(C)C

C-N: C#CC1=CCC[CH]1 + C[N]C | 65.2
C-N: C#CC1=CCCC1[N]C + [CH3] | 77.5
C-H: C#CC1=C[CH]CC1N(C)C + [H] | 80.1
C-H: C#CC1=CCC[C]1N(C)C + [H] | 80.8
C-H: C#CC1=CCCC1N([CH2])C + [H] | 91.7
C-H: C#CC1=CC[CH]C1N(C)C + [H] | 97.3
C-H: C#CC1=[C]CCC1N(C)C + [H] | 113.4
C-H: [C]#CC1=CCCC1N(C)C + [H] | 128.9
C-C: [C]#C + CN(C)C1[C]=CCC1 | 141.7

## C#CC1=CCCC1c1ccc(N)cc1

C-H: C#CC1=CCC[C]1c1ccc(N)cc1 + [H] | 77.8
C-H: C#CC1=C[CH]CC1c1ccc(N)cc1 + [H] | 80.5
C-C: C#CC1=CCC[CH]1 + Nc1cc[c]cc1 | 89.8
N-H: C#CC1=CCCC1c1ccc([NH])cc1 + [H] | 89.9
C-H: C#CC1=CC[CH]C1c1ccc(N)cc1 + [H] | 97.3
C-N: C#CC1=CCCC1c1cc[c]cc1 + [NH2] | 103.9
C-H: C#CC1=CCCC1c1[c]cc(N)cc1 + [H] | 112.5
C-H: C#CC1=CCCC1c1c[c]c(N)cc1 + [H] | 113.1
C-H: C#CC1=[C]CCC1c1ccc(N)cc1 + [H] | 114.4
C-H: [C]#CC1=CCCC1c1ccc(N)cc1 + [H] | 129.3
C-C: [C]#C + Nc1ccc(C2[C]=CCC2)cc1 | 143.1

## C#CC1C=CCC1

C-H: C#C[C]1C=CCC1 + [H] | 75.7
C-H: C#CC1C=C[CH]C1 + [H] | 85.0
C-H: C#CC1[CH]CC=C1 + [H] | 98.2
C-C: [C]#C + [CH]1C=CCC1 | 108.7
C-H: C#CC1C=[C]CC1 + [H] | 113.9
C-H: C#CC1[C]=CCC1 + [H] | 115.2
C-H: [C]#CC1C=CCC1 + [H] | 133.2

## C#CC1CCC=C1CCl

C-Cl: C#CC1CCC=C1[CH2] + [Cl] | 70.2
C-H: C#C[C]1CCC=C1CCl + [H] | 77.6
C-H: C#CC1C[CH]C=C1CCl + [H] | 84.3
C-H: C#CC1CCC=C1[CH]Cl + [H] | 84.9
C-H: C#CC1[CH]CC=C1CCl + [H] | 98.3
C-C: C#CC1[C]=CCC1 + [CH2]Cl | 105.7
C-C: [C]#C + ClCC1=CCC[CH]1 | 111.3
C-H: C#CC1CC[C]=C1CCl + [H] | 114.2
C-H: [C]#CC1CCC=C1CCl + [H] | 133.1